# Computed electron affinities of radicals (gas phase, 298.15 K, ±0.02 eV)

| radical | anion | electron affinity (eV) |
| --- | --- | --- |
| COC([N]O)c1ncon1 | COC([N-]O)c1ncon1 | 1.317 |
| COC(N[O])c1ncon1 | COC(N[O-])c1ncon1 | 0.924 |
| NC(=O)[CH][SiH2]c1ccc(F)cc1 | NC(=O)[CH-][SiH2]c1ccc(F)cc1 | 2.416 |